# Computed reaction energies (isolated molecules, 298.15 K, machine-learned potential, ±0.6 kcal/mol)

{"reaction": "NCN1CCOC1Cl + ClCl (chlorine) = NCN1CCOC1(Cl)Cl + Cl (hydrogen chloride)", "heat_of_reaction_kcal_per_mol": -26.4, "gibbs_energy_of_reaction_kcal_per_mol": -25.7}
{"reaction": "NCN1CCOC1Cl + O (water) = NCN1CCOC1O + Cl (hydrogen chloride)", "heat_of_reaction_kcal_per_mol": 1.6, "gibbs_energy_of_reaction_kcal_per_mol": 2.1}
{"reaction": "NCN1CCOC1Cl + ClCl (chlorine) = NC(Cl)N1CCOC1Cl + Cl (hydrogen chloride)", "heat_of_reaction_kcal_per_mol": -32.5, "gibbs_energy_of_reaction_kcal_per_mol": -32.0}
{"reaction": "NCNC1(F)CCNC1 + ClCl (chlorine) = NCNC1(F)CNCC1Cl + Cl (hydrogen chloride)", "heat_of_reaction_kcal_per_mol": -29.2, "gibbs_energy_of_reaction_kcal_per_mol": -28.1}
{"reaction": "NCNC1(F)CCNC1 + ClCl (chlorine) = NCNC1(F)CNC(Cl)C1 + Cl (hydrogen chloride)", "heat_of_reaction_kcal_per_mol": -35.1, "gibbs_energy_of_reaction_kcal_per_mol": -34.0}
{"reaction": "NCNc1ccccn1 + O[N+](=O)[O-] (nitric acid) = NCNc1ccc([N+](=O)[O-])cn1 + O (water)", "heat_of_reaction_kcal_per_mol": -31.0, "gibbs_energy_of_reaction_kcal_per_mol": -29.7}
{"reaction": "NCNc1ccccn1 + ClCl (chlorine) = NCNc1cc(Cl)ccn1 + Cl (hydrogen chloride)", "heat_of_reaction_kcal_per_mol": -29.7, "gibbs_energy_of_reaction_kcal_per_mol": -29.3}
{"reaction": "NCNc1ccccn1 + O[N+](=O)[O-] (nitric acid) = NCNc1cc([N+](=O)[O-])ccn1 + O (water)", "heat_of_reaction_kcal_per_mol": -29.2, "gibbs_energy_of_reaction_kcal_per_mol": -28.0}
{"reaction": "NCNc1ccccn1 + ClCl (chlorine) = NC(Cl)Nc1ccccn1 + Cl (hydrogen chloride)", "heat_of_reaction_kcal_per_mol": -33.0, "gibbs_energy_of_reaction_kcal_per_mol": -32.6}
{"reaction": "NCNc1ccccn1 + ClCl (chlorine) = NCNc1ncccc1Cl + Cl (hydrogen chloride)", "heat_of_reaction_kcal_per_mol": -30.3, "gibbs_energy_of_reaction_kcal_per_mol": -29.7}
{"reaction": "NCNc1ccnnn1 + O[N+](=O)[O-] (nitric acid) = NCNc1nnncc1[N+](=O)[O-] + O (water)", "heat_of_reaction_kcal_per_mol": -27.7, "gibbs_energy_of_reaction_kcal_per_mol": -25.9}
{"reaction": "NCNc1ccnnn1 + ClCl (chlorine) = NCNc1nnncc1Cl + Cl (hydrogen chloride)", "heat_of_reaction_kcal_per_mol": -29.2, "gibbs_energy_of_reaction_kcal_per_mol": -28.7}
{"reaction": "NCNc1ccnnn1 + ClCl (chlorine) = NC(Cl)Nc1ccnnn1 + Cl (hydrogen chloride)", "heat_of_reaction_kcal_per_mol": -31.3, "gibbs_energy_of_reaction_kcal_per_mol": -30.4}
{"reaction": "NCNc1ccnnn1 + ClCl (chlorine) = NCNc1cc(Cl)nnn1 + Cl (hydrogen chloride)", "heat_of_reaction_kcal_per_mol": -29.3, "gibbs_energy_of_reaction_kcal_per_mol": -28.7}
{"reaction": "NCNc1ccnnn1 + O[N+](=O)[O-] (nitric acid) = NCNc1cc([N+](=O)[O-])nnn1 + O (water)", "heat_of_reaction_kcal_per_mol": -24.9, "gibbs_energy_of_reaction_kcal_per_mol": -23.5}
{"reaction": "NCNc1nc(F)no1 + ClCl (chlorine) = NC(Cl)Nc1nc(F)no1 + Cl (hydrogen chloride)", "heat_of_reaction_kcal_per_mol": -29.8, "gibbs_energy_of_reaction_kcal_per_mol": -29.0}
{"reaction": "NCOCc1ccoc1 + ClCl (chlorine) = NCOCc1cocc1Cl + Cl (hydrogen chloride)", "heat_of_reaction_kcal_per_mol": -26.4, "gibbs_energy_of_reaction_kcal_per_mol": -26.0}
{"reaction": "NCOCc1ccoc1 + ClCl (chlorine) = NCOC(Cl)c1ccoc1 + Cl (hydrogen chloride)", "heat_of_reaction_kcal_per_mol": -33.3, "gibbs_energy_of_reaction_kcal_per_mol": -32.7}
{"reaction": "NCOCc1ccoc1 + O[N+](=O)[O-] (nitric acid) = NCOCc1cocc1[N+](=O)[O-] + O (water)", "heat_of_reaction_kcal_per_mol": -28.1, "gibbs_energy_of_reaction_kcal_per_mol": -26.5}
{"reaction": "NCOCc1ccoc1 + C (methane) = COCN + Cc1ccoc1", "heat_of_reaction_kcal_per_mol": 4.1, "gibbs_energy_of_reaction_kcal_per_mol": 2.1}
{"reaction": "NCOCc1ccoc1 + ClCl (chlorine) = NC(Cl)OCc1ccoc1 + Cl (hydrogen chloride)", "heat_of_reaction_kcal_per_mol": -35.9, "gibbs_energy_of_reaction_kcal_per_mol": -34.8}
{"reaction": "NCOCc1ccoc1 + ClCl (chlorine) = NCOCc1ccoc1Cl + Cl (hydrogen chloride)", "heat_of_reaction_kcal_per_mol": -27.2, "gibbs_energy_of_reaction_kcal_per_mol": -26.5}
{"reaction": "NCOCc1ccoc1 + O[N+](=O)[O-] (nitric acid) = NCOCc1coc([N+](=O)[O-])c1 + O (water)", "heat_of_reaction_kcal_per_mol": -25.1, "gibbs_energy_of_reaction_kcal_per_mol": -23.6}
{"reaction": "NCOc1ccco1 + ClCl (chlorine) = NC(Cl)Oc1ccco1 + Cl (hydrogen chloride)", "heat_of_reaction_kcal_per_mol": -30.7, "gibbs_energy_of_reaction_kcal_per_mol": -30.4}
{"reaction": "NCOc1ccco1 + O[N+](=O)[O-] (nitric acid) = NCOc1ccc([N+](=O)[O-])o1 + O (water)", "heat_of_reaction_kcal_per_mol": -27.6, "gibbs_energy_of_reaction_kcal_per_mol": -26.3}
{"reaction": "NCOc1ccco1 + ClCl (chlorine) = NCOc1ccc(Cl)o1 + Cl (hydrogen chloride)", "heat_of_reaction_kcal_per_mol": -26.0, "gibbs_energy_of_reaction_kcal_per_mol": -25.5}
{"reaction": "NCOc1ccco1 + O[N+](=O)[O-] (nitric acid) = NCOc1cc([N+](=O)[O-])co1 + O (water)", "heat_of_reaction_kcal_per_mol": -27.9, "gibbs_energy_of_reaction_kcal_per_mol": -26.7}
{"reaction": "NCOc1ccco1 + ClCl (chlorine) = NCOc1cc(Cl)co1 + Cl (hydrogen chloride)", "heat_of_reaction_kcal_per_mol": -26.4, "gibbs_energy_of_reaction_kcal_per_mol": -26.1}
{"reaction": "NCOc1cncnn1 + O[N+](=O)[O-] (nitric acid) = NCOc1cnc([N+](=O)[O-])nn1 + O (water)", "heat_of_reaction_kcal_per_mol": -21.8, "gibbs_energy_of_reaction_kcal_per_mol": -20.6}
{"reaction": "NCOc1cncnn1 + ClCl (chlorine) = NCOc1nncnc1Cl + Cl (hydrogen chloride)", "heat_of_reaction_kcal_per_mol": -29.3, "gibbs_energy_of_reaction_kcal_per_mol": -28.8}
{"reaction": "NCOc1cncnn1 + ClCl (chlorine) = NC(Cl)Oc1cncnn1 + Cl (hydrogen chloride)", "heat_of_reaction_kcal_per_mol": -28.3, "gibbs_energy_of_reaction_kcal_per_mol": -28.1}
{"reaction": "NCOc1cncnn1 + ClCl (chlorine) = NCOc1cnc(Cl)nn1 + Cl (hydrogen chloride)", "heat_of_reaction_kcal_per_mol": -27.6, "gibbs_energy_of_reaction_kcal_per_mol": -27.2}
{"reaction": "NCOc1cncnn1 + O[N+](=O)[O-] (nitric acid) = NCOc1nncnc1[N+](=O)[O-] + O (water)", "heat_of_reaction_kcal_per_mol": -21.6, "gibbs_energy_of_reaction_kcal_per_mol": -20.7}
{"reaction": "NCS(=O)(=O)C1(F)CN1 + ClCl (chlorine) = NC(Cl)S(=O)(=O)C1(F)CN1 + Cl (hydrogen chloride)", "heat_of_reaction_kcal_per_mol": -26.7, "gibbs_energy_of_reaction_kcal_per_mol": -26.0}
{"reaction": "NCS(=O)(=O)C1(F)CN1 + ClCl (chlorine) = NCS(=O)(=O)C1(F)NC1Cl + Cl (hydrogen chloride)", "heat_of_reaction_kcal_per_mol": -25.3, "gibbs_energy_of_reaction_kcal_per_mol": -24.8}
{"reaction": "NCSC1CCCC1 + ClCl (chlorine) = NCSC1(Cl)CCCC1 + Cl (hydrogen chloride)", "heat_of_reaction_kcal_per_mol": -31.7, "gibbs_energy_of_reaction_kcal_per_mol": -30.8}
{"reaction": "NCSC1CCCC1 + OO (hydrogen peroxide) = NCS(=O)C1CCCC1 + O (water)", "heat_of_reaction_kcal_per_mol": -54.6, "gibbs_energy_of_reaction_kcal_per_mol": -52.4}
{"reaction": "NCSC1CCCC1 + ClCl (chlorine) = NCSC1CCC(Cl)C1 + Cl (hydrogen chloride)", "heat_of_reaction_kcal_per_mol": -32.4, "gibbs_energy_of_reaction_kcal_per_mol": -31.2}
{"reaction": "NCSc1nnon1 + ClCl (chlorine) = NC(Cl)Sc1nnon1 + Cl (hydrogen chloride)", "heat_of_reaction_kcal_per_mol": -27.5, "gibbs_energy_of_reaction_kcal_per_mol": -27.2}
{"reaction": "NCSc1nnon1 + OO (hydrogen peroxide) = NCS(=O)c1nnon1 + O (water)", "heat_of_reaction_kcal_per_mol": -42.6, "gibbs_energy_of_reaction_kcal_per_mol": -41.6}
{"reaction": "NCc1cc[nH]c1 + ClCl (chlorine) = NCc1c[nH]cc1Cl + Cl (hydrogen chloride)", "heat_of_reaction_kcal_per_mol": -28.5, "gibbs_energy_of_reaction_kcal_per_mol": -27.8}
{"reaction": "NCc1cc[nH]c1 + ClCl (chlorine) = NC(Cl)c1cc[nH]c1 + Cl (hydrogen chloride)", "heat_of_reaction_kcal_per_mol": -36.0, "gibbs_energy_of_reaction_kcal_per_mol": -34.9}
{"reaction": "NCc1cc[nH]c1 + O[N+](=O)[O-] (nitric acid) = NCc1c[nH]cc1[N+](=O)[O-] + O (water)", "heat_of_reaction_kcal_per_mol": -32.3, "gibbs_energy_of_reaction_kcal_per_mol": -30.2}
{"reaction": "NCc1cc[nH]c1 + ClCl (chlorine) = NCc1c[nH]c(Cl)c1 + Cl (hydrogen chloride)", "heat_of_reaction_kcal_per_mol": -27.3, "gibbs_energy_of_reaction_kcal_per_mol": -26.9}
{"reaction": "NCc1cc[nH]c1 + C (methane) = CN (methylamine) + Cc1cc[nH]c1", "heat_of_reaction_kcal_per_mol": 4.1, "gibbs_energy_of_reaction_kcal_per_mol": 2.3}
{"reaction": "NCc1cc[nH]c1 + O[N+](=O)[O-] (nitric acid) = NCc1cc[nH]c1[N+](=O)[O-] + O (water)", "heat_of_reaction_kcal_per_mol": -32.9, "gibbs_energy_of_reaction_kcal_per_mol": -30.7}